# Reaction energies, calculated (isolated molecules, 298.15 K, from a machine-learned potential, ±0.03 eV)

reaction: type; reaction enthalpy (eV); Gibbs energy of reaction (eV)
CC(O)c1c[nH]cn1 ⇌ C=Cc1c[nH]cn1 + water (O): loss of water; 0.440; -0.041
CC(O)c1c[nH]cn1 + nitric acid (O[N+](=O)[O-]) ⇌ CC(O)c1c[nH]c([N+](=O)[O-])n1 + water (O): nitration of the aromatic ring with nitric acid; -1.133; -1.070
CC(O)c1c[nH]cn1 + chlorine (ClCl) ⇌ CC(O)(Cl)c1c[nH]cn1 + hydrogen chloride (Cl): chlorination of a saturated carbon; -1.509; -1.471
CC(O)c1c[nH]cn1 + nitric acid (O[N+](=O)[O-]) ⇌ CC(O)c1nc[nH]c1[N+](=O)[O-] + water (O): nitration of the aromatic ring with nitric acid; -1.224; -1.155